**Calculated bond dissociation enthalpy by substituent (isolated molecules, 298.15 K, ±0.5 kcal/mol)**

substituent,molecule,product,bond dissociation enthalpy (kcal/mol)
ethynyl,C#CCCCC(C)C,C#C[CH]CCC(C)C + [H],88.7
azidocarbonyl,CC(C)CCCC(=O)N=[N+]=[N-],CC(C)CC[CH]C(=O)N=[N+]=[N-] + [H],92.5
cyano,CC(C)CCCC#N,CC(C)CC[CH]C#N + [H],92.7
acetoxy,CC(=O)OCCCC(C)C,CC(=O)O[CH]CCC(C)C + [H],97.8
H,CCCC(C)C,[CH2]CCC(C)C + [H],101.3

substituent,molecule,product,bond dissociation enthalpy (kcal/mol)
propargyl,C#CCNC(=O)NCOC,C#CC[N]C(=O)NCOC + [H],103.6
2-oxopropyl,COCNC(=O)NCC(C)=O,COCNC(=O)[N]CC(C)=O + [H],104.1
cyanomethyl,COCNC(=O)NCC#N,COCNC(=O)[N]CC#N + [H],104.5
aminomethyl,COCNC(=O)NCN,COCNC(=O)[N]CN + [H],104.7
H,COCNC(N)=O,COCNC([NH])=O + [H],109.0

substituent,molecule,product,bond dissociation enthalpy (kcal/mol)
dimethylphosphino,CP(C)C(C=O)CCF,CP(C)C([C]=O)CCF + [H],89.1
methyl,CC(C=O)CCF,CC([C]=O)CCF + [H],89.6
H,O=CCCCF,O=[C]CCCF + [H],89.7
mercapto,O=CC(S)CCF,O=[C]C(S)CCF + [H],91.0
cyano,N#CC(C=O)CCF,N#CC([C]=O)CCF + [H],91.3